Bond dissociation enthalpy by substituent, computed (isolated molecules, 298.15 K, from a machine-learned potential, ±3 kJ/mol)

substituent: molecule; product; bond dissociation enthalpy (kJ/mol)
4-(trifluoromethyl)phenyl: O=C(NCF)Nc1ccc(C(F)(F)F)cc1; O=[C]NCF + [NH]c1ccc(C(F)(F)F)cc1; 349.6
fluoromethyl: O=C(NCF)NCF; O=[C]NCF + [NH]CF; 398.9
chloromethyl: O=C(NCF)NCCl; O=[C]NCF + [NH]CCl; 400.2
allyl: C=CCNC(=O)NCF; C=CC[NH] + O=[C]NCF; 402.4
aminomethyl: NCNC(=O)NCF; [NH]CN + O=[C]NCF; 401.1
benzyl: O=C(NCF)NCc1ccccc1; O=[C]NCF + [NH]Cc1ccccc1; 402.8
amino: NNC(=O)NCF; [NH]N + O=[C]NCF; 334.8
propargyl: C#CCNC(=O)NCF; C#CC[NH] + O=[C]NCF; 400.1
H: NC(=O)NCF; [NH2] + O=[C]NCF; 411.9
methoxycarbonyl: COC(=O)NC(=O)NCF; COC([NH])=O + O=[C]NCF; 442.5
cyano: N#CNC(=O)NCF; N#C[NH] + O=[C]NCF; 356.2
4-chlorophenyl: O=C(NCF)Nc1ccc(Cl)cc1; O=[C]NCF + [NH]c1ccc(Cl)cc1; 342.0